## Geometry and vibrations, calculated (gas phase, Å, at the energy minimum)

### O=CNS(=O)(=O)[C@]1(C#CC(F)(F)F)CO[C@@H]1F, C7H5F4NO4S

22
C7H5F4NO4S
O 2.5927 2.8708 -1.2126
C 1.4611 2.6931 -0.8580
N 0.7403 1.5629 -1.2667
S -0.8118 1.2465 -0.8703
O -1.3810 2.4412 -0.3572
O -1.3902 0.5235 -1.9465
C -0.6863 0.0731 0.4950
C -0.1189 -1.1713 0.0294
C 0.3898 -2.1974 -0.3376
C 1.0037 -3.4434 -0.8059
F 1.6816 -3.2416 -1.9344
F 1.8523 -3.9270 0.0996
F 0.0829 -4.3743 -1.0410
C -2.0005 0.0087 1.3123
O -1.3245 0.5414 2.4720
C -0.0889 0.6013 1.8293
F 0.4061 1.8643 1.7900
H 0.8831 3.3593 -0.2146
H 1.1901 0.9303 -1.9141
H -2.3635 -1.0008 1.4812
H -2.7902 0.6707 0.9665
H 0.6719 -0.0313 2.2835

Frequencies (harmonic, cm-1): 7, 27, 44, 55, 60, 76, 138, 147, 164, 187, 211, 228, 258, 276, 312, 385, 401, 431, 451, 463, 497, 504, 548, 571, 600, 608, 619, 620, 673, 783, 847, 935, 942, 999, 1035, 1037, 1088, 1127, 1134, 1150, 1178, 1207, 1207, 1211, 1222, 1298, 1334, 1341, 1378, 1406, 1417, 1466, 1520, 1794, 2336, 3089, 3102, 3103, 3161, 3580
Zero-point energy: 82.9 kcal/mol
Entropy at 298.15 K (vibrations below 60 cm^-1 counted as 60): 550.7 J/(mol K)
Rotational constants (GHz): 0.590, 0.263, 0.233

### CSC[C@H](O)[C@H](O)Oc1ccccc1, C10H14O3S

28
C10H14O3S
C 1.1207 0.5652 -2.3106
S 1.2893 -1.1504 -2.8423
C -0.2326 -1.8796 -2.1945
C -0.0955 -2.5017 -0.8145
O -1.3051 -3.1413 -0.4237
C 0.3055 -1.5237 0.2790
O 0.3828 -2.1671 1.5076
O -0.6921 -0.5153 0.2644
C -0.4260 0.6561 0.9247
C 0.6163 0.8138 1.8328
C 0.8131 2.0601 2.4246
C -0.0184 3.1315 2.1304
C -1.0659 2.9545 1.2299
C -1.2702 1.7232 0.6256
H 1.8984 1.1202 -2.8300
H 1.2532 0.6916 -1.2393
H 0.1499 0.9570 -2.6061
H -1.0135 -1.1187 -2.1947
H -0.5220 -2.6644 -2.8914
H 0.6598 -3.2858 -0.8403
H -1.9865 -2.4616 -0.3940
H 1.2817 -1.0804 0.0838
H -0.3570 -2.7860 1.5374
H 1.2444 -0.0207 2.1025
H 1.6222 2.1812 3.1310
H 0.1425 4.0914 2.5987
H -1.7225 3.7792 0.9916
H -2.0725 1.5719 -0.0827

Frequencies (harmonic, cm-1): 36, 49, 70, 77, 110, 143, 159, 191, 203, 245, 278, 301, 358, 390, 414, 419, 496, 504, 525, 561, 609, 631, 694, 704, 722, 766, 789, 829, 839, 873, 910, 925, 976, 980, 998, 999, 1017, 1036, 1049, 1092, 1103, 1108, 1133, 1171, 1182, 1197, 1251, 1265, 1294, 1315, 1328, 1360, 1365, 1381, 1396, 1425, 1459, 1469, 1478, 1488, 1494, 1533, 1639, 1651, 3048, 3060, 3092, 3098, 3123, 3140, 3147, 3184, 3191, 3201, 3211, 3226, 3761, 3795
Zero-point energy: 144.0 kcal/mol
Entropy at 298.15 K (vibrations below 60 cm^-1 counted as 60): 500.3 J/(mol K)
Rotational constants (GHz): 0.925, 0.398, 0.331

### CSC[C@H](O)[C@@H](O)Oc1ccccc1, C10H14O3S

28
C10H14O3S
C 1.6359 -3.1826 2.6904
S 0.0904 -2.8595 1.8219
C -0.2096 -1.1510 2.3326
C 0.7769 -0.0990 1.8288
O 0.4661 1.1451 2.4296
C 0.8072 0.0717 0.3129
O 1.3457 -1.0069 -0.3727
O -0.5362 0.3471 -0.0514
C -0.7629 0.9443 -1.2660
C 0.1965 1.0553 -2.2673
C -0.1421 1.6960 -3.4575
C -1.4170 2.2063 -3.6582
C -2.3709 2.0731 -2.6528
C -2.0477 1.4462 -1.4591
H 1.8579 -4.2380 2.5550
H 1.5171 -2.9788 3.7525
H 2.4557 -2.5950 2.2852
H -1.2083 -0.9130 1.9679
H -0.2243 -1.1061 3.4212
H 1.7886 -0.3434 2.1505
H -0.3461 1.4561 2.0181
H 1.4219 0.9404 0.0713
H 0.9380 -1.8157 -0.0256
H 1.1773 0.6246 -2.1420
H 0.6029 1.7823 -4.2359
H -1.6684 2.6978 -4.5866
H -3.3686 2.4633 -2.7955
H -2.7757 1.3392 -0.6675

Frequencies (harmonic, cm-1): 29, 46, 57, 70, 119, 140, 171, 182, 235, 248, 283, 312, 347, 377, 411, 420, 488, 513, 524, 584, 615, 639, 655, 704, 725, 767, 792, 824, 838, 881, 910, 924, 979, 980, 993, 998, 1018, 1047, 1054, 1088, 1104, 1115, 1161, 1171, 1189, 1198, 1243, 1265, 1302, 1324, 1339, 1360, 1364, 1389, 1405, 1428, 1461, 1478, 1480, 1493, 1495, 1533, 1639, 1651, 3047, 3061, 3070, 3092, 3123, 3138, 3150, 3184, 3191, 3202, 3212, 3228, 3632, 3802
Zero-point energy: 144.0 kcal/mol
Entropy at 298.15 K (vibrations below 60 cm^-1 counted as 60): 500.9 J/(mol K)
Rotational constants (GHz): 1.382, 0.290, 0.279

### C1CC[C@H]2[C@H](C1)CS[C@H]1CCN[C@H]21, C11H19NS

32
C11H19NS
C 3.0594 0.5410 0.8967
C 2.0379 0.5893 2.0258
C 0.8108 -0.2464 1.6842
C 0.1726 0.1998 0.3700
C 1.1998 0.1457 -0.7734
C 2.4322 0.9794 -0.4213
C 0.6316 0.6079 -2.1123
S -0.7539 -0.3874 -2.7199
C -1.7576 -0.1647 -1.2480
C -3.0551 -0.9604 -1.2015
C -3.3139 -1.1023 0.3243
N -2.1076 -0.6203 1.0322
C -1.0487 -0.6275 0.0214
H 3.9198 1.1696 1.1307
H 3.4314 -0.4827 0.7933
H 1.7317 1.6275 2.1893
H 2.4838 0.2410 2.9583
H 0.0726 -0.2000 2.4847
H 1.1010 -1.2982 1.5883
H -0.1500 1.2473 0.4788
H 1.5109 -0.8998 -0.8857
H 2.1385 2.0324 -0.3504
H 3.1623 0.9092 -1.2308
H 0.3072 1.6499 -2.0419
H 1.4005 0.5543 -2.8834
H -1.9730 0.9048 -1.1426
H -2.9042 -1.9395 -1.6573
H -3.8703 -0.4667 -1.7259
H -3.4900 -2.1450 0.5843
H -4.1820 -0.5316 0.6483
H -2.2598 0.3421 1.3141
H -0.7378 -1.6690 -0.1302

Frequencies (harmonic, cm-1): 75, 97, 109, 175, 198, 213, 267, 315, 337, 355, 359, 379, 442, 474, 498, 521, 594, 691, 762, 792, 799, 812, 839, 865, 875, 888, 930, 946, 952, 966, 984, 1027, 1045, 1066, 1071, 1090, 1101, 1110, 1119, 1125, 1162, 1170, 1186, 1211, 1227, 1233, 1256, 1268, 1283, 1288, 1296, 1318, 1321, 1332, 1345, 1349, 1360, 1373, 1378, 1388, 1389, 1394, 1415, 1465, 1466, 1490, 1492, 1496, 1500, 1507, 1522, 2954, 2993, 3002, 3008, 3011, 3014, 3019, 3023, 3027, 3055, 3063, 3065, 3075, 3079, 3091, 3094, 3102, 3123, 3490
Zero-point energy: 182.2 kcal/mol
Entropy at 298.15 K (vibrations below 60 cm^-1 counted as 60): 440.0 J/(mol K)
Rotational constants (GHz): 1.150, 0.561, 0.395